Geometry (calculated, gas phase, Å, at the energy minimum)

44
C14H20FN5O3S
O 0.4470 -1.6255 -2.6953
N 2.0559 0.4300 3.0975
H -3.8736 -1.0412 -1.4298
N 0.2825 1.6680 -2.6063
H -0.1202 3.5701 2.4973
C -0.6827 1.2547 -1.6316
C -1.8440 -0.1116 1.1982
N 0.7709 1.8599 1.6997
C -3.2613 -1.2752 -0.5600
C -3.0419 -0.0025 0.2634
H 0.2638 -0.5244 1.1387
H -3.9417 0.2107 0.8399
C -1.9764 -1.9411 -1.0282
H -1.5024 -2.8779 0.9527
O 1.6789 -1.7098 -0.8218
C 0.8430 3.0717 2.5210
H 0.7758 2.4928 -2.2975
H 1.0762 2.7674 3.5366
H 3.6636 -2.0260 -0.9664
H 2.7078 -2.7720 -2.2775
H -1.4114 2.0544 -1.5226
C 0.2460 2.0602 0.4108
H -3.8279 -1.9972 0.0318
F -0.5771 -3.8850 -0.5480
H -2.8967 0.8490 -0.4008
H 0.9328 0.9287 -2.8311
C -1.1835 -2.7562 -0.0731
C 2.8328 -1.8940 -1.6504
H -1.7521 0.7805 1.8176
H -1.9537 -2.3166 -2.0431
C 1.8549 0.9905 1.8646
H 2.9879 -1.0229 -2.2838
H 1.6028 3.7612 2.1516
N 3.0890 -0.3302 3.1629
N -0.1353 0.9399 -0.2856
C -0.5286 -0.2903 0.4321
S 3.8787 -0.4199 1.6789
H -1.9760 -0.9513 1.8859
H -1.1823 0.3635 -1.9941
H 2.8596 0.9459 -0.0933
C 0.5267 -1.5998 -1.4942
C -0.6216 -1.4489 -0.5420
C 2.7990 0.6343 0.9351
O 0.1147 3.1863 -0.0399

Structure: COC(=O)[C@]12[C@H](F)[C@H]1CCC[C@@H]2N(CN)C(=O)N(C)c1csnn1

44
C14H20FN5O3S
H 3.9123 -1.0101 -1.2942
H -3.7087 -0.3755 -0.3500
C -2.3984 0.6122 -1.7600
O -0.8151 -1.5480 0.6431
C 1.6512 -0.1724 -0.3618
S 2.1782 -0.8098 4.1629
H -3.0710 2.6094 -0.1471
C 1.6652 -0.8569 2.5622
C 1.5559 2.0330 0.6600
H -1.1900 2.3042 1.2572
N 0.8608 0.8222 0.1840
N 2.3282 2.7555 -0.3210
H -0.3621 1.9408 -1.0921
H -1.2695 -3.9167 -0.2639
H 4.6995 -1.2809 0.2773
H 0.6665 -1.0907 2.2308
C -0.4512 1.0876 -0.4109
H -4.4699 0.9904 -1.1702
H -3.5846 1.5978 1.1835
C -2.9698 1.6096 0.2827
C -2.2357 -3.4414 -0.4073
C -1.4898 1.4068 0.7158
H 2.2142 1.7738 1.4832
N 3.8968 -0.3100 2.4772
H -2.7073 -3.2894 0.5601
C -1.1255 -0.0220 -1.1846
N 3.7623 -0.4231 3.7521
H -2.1563 1.6460 -1.9990
H 1.7746 3.0030 -1.1298
C 2.7471 -0.5442 1.7762
H -1.6779 -1.1651 -3.0076
O -2.0743 -2.1889 -1.0838
H -1.4267 0.5816 1.4232
N 2.7971 -0.4654 0.3788
C -1.4973 -0.1675 -2.6447
C -3.5287 0.6124 -0.7710
H 0.7903 2.6950 1.0542
O 1.4316 -0.7416 -1.4139
C 3.7662 -1.3450 -0.2729
H -2.8674 -4.0391 -1.0539
H 3.4140 -2.3771 -0.2925
F -0.8444 0.5982 -3.5591
H 3.1130 2.2020 -0.6376
C -1.3033 -1.3006 -0.4355

Structure: COC(=O)[C@]12[C@H](N(CN)C(=O)N(C)c3csnn3)CCC[C@@H]1[C@H]2F

26
C11H12BrNO
H -3.0011 -0.7410 2.4087
N 1.1700 -1.6262 0.9009
C -1.0522 1.9217 -2.4536
H 3.7196 -2.9264 -0.4309
H -1.6630 2.3140 -3.2520
H 0.5147 2.6521 -1.0674
C -0.4569 2.8855 -1.4769
C 3.4557 -2.4277 0.4949
C -0.1886 0.1781 -0.0762
C -2.2158 -0.4848 1.7118
H 4.3043 -1.8553 0.8529
H -0.4827 1.0381 -2.7007
C -0.0117 -0.8614 0.8309
C 2.3170 -1.4603 0.2076
C -1.3895 0.8933 -0.0916
C -1.0279 -1.1962 1.7287
H -0.8822 -2.0050 2.4331
H 0.6115 0.4189 -0.7564
H -3.3286 1.1085 0.7988
O 2.5338 -0.6026 -0.6295
C -1.6042 2.0031 -1.0509
H -2.5633 2.4918 -0.9516
C -2.3988 0.5558 0.8073
H -0.6597 3.9372 -1.6072
Br 3.1350 -3.8247 1.8069
H 1.1647 -2.3863 1.5622

Structure: O=C(CBr)Nc1cccc(C2CC2)c1

18
C5H11NO
H -2.2381 -2.0161 0.2564
H -1.8541 -0.4702 1.9116
C 0.3092 -0.7865 1.9883
H 0.2581 -1.5010 2.8091
H 0.5755 0.1891 2.3940
O 0.3286 1.3924 -0.7839
H -0.2444 -0.1306 -2.0546
H 1.1331 1.7134 -2.6666
H 0.8593 -0.6090 -0.7610
H -2.0787 0.2017 -0.3905
H 1.0984 -1.1107 1.3149
C -1.1617 -0.3152 -0.1355
C -1.0106 -0.7200 1.2786
H 2.2926 1.2110 -1.4171
N -1.2659 -1.7351 0.2410
C 1.3932 1.8049 -1.6073
H 1.5977 2.8465 -1.3777
C 0.0079 0.0352 -0.9995

Structure: COC[C@H]1N[C@H]1C

27
C11H12N2O2
N 0.6745 -0.6265 -3.4615
C -0.1624 -1.2887 -2.6580
H -0.6110 3.0423 1.2915
C -1.4658 1.1353 0.7252
H -1.7582 0.6148 -0.1870
H -1.6266 3.1081 -0.1470
C -0.1586 -1.1776 -1.2741
O 2.1398 -2.1500 1.4255
N -0.0625 -1.9482 2.0580
H -2.3678 1.2372 1.3284
H -0.2044 0.8459 2.4159
C 0.7614 -0.3261 -0.6650
H 2.3832 1.0266 -1.0787
H -0.8667 -1.7544 -0.6933
H 1.6615 0.5014 1.0719
C -0.8947 2.5044 0.3860
C 1.5580 0.1789 -2.8707
C -0.4830 0.2876 1.5152
H -0.8721 -1.9431 -3.1471
O -2.2062 -1.1998 2.4253
H -0.0118 2.4204 -0.2478
C 0.8311 -0.1601 0.8339
C 1.1129 -1.5257 1.4623
C -1.0803 -1.0059 2.0461
H 2.2369 0.7050 -3.5292
C 1.6395 0.3604 -1.4945
H -0.1668 -2.8623 2.4688

Structure: CC[C@H]1C(=O)NC(=O)[C@H]1c1ccncc1

27
C11H12N2O2
H -1.0015 0.5655 -1.1694
H -0.3605 2.8384 -0.1886
H 1.6381 -0.2755 -0.0318
H 1.2215 3.5177 -0.5679
N -1.6971 -0.6569 3.3788
C -2.2137 -1.0462 2.2094
C -1.5100 -1.0400 1.0137
C 0.0504 0.3446 -1.3711
H 1.8538 1.4268 -1.7739
H 1.0897 2.1424 0.5227
H -3.2426 -1.3808 2.2328
C 0.8027 1.6532 -1.5764
C -0.1850 -0.6106 1.0086
H 1.3904 0.1161 2.2836
C 0.6113 -0.5697 -0.2654
H 0.4788 -2.5557 -2.9172
O 1.0072 -2.9875 -0.3833
C -0.4261 -0.2541 3.3666
C 0.7128 -1.9505 -0.9154
H 0.4113 2.1289 -2.4754
H -1.9938 -1.3767 0.1053
N 0.4260 -1.7947 -2.2590
C 0.6829 2.5902 -0.3841
C 0.0750 -0.5076 -2.6292
C 0.3631 -0.2170 2.2219
O -0.1691 -0.1553 -3.7543
H -0.0154 0.0551 4.3191

Structure: CC[C@H]1C(=O)NC(=O)[C@@H]1c1ccncc1